## Calculated conformers of O=CN(CCc1ccccc1)CC(F)(F)F (isolated molecules, atoms numbered as in the SMILES, hydrogens last, ±0.4 kJ/mol)

| conformer | shape | relative energy (kJ/mol) |
| --- | --- | --- |
| 1 | O1-C2-N3-C4 -2°; C2-N3-C4-C5 -79°; N3-C4-C5-C6 -57°; C4-C5-C6-C7 -78°; C2-N3-C12-C13 -100° | 0.00 |
| 2 | O1-C2-N3-C4 172°; C2-N3-C4-C5 -93°; N3-C4-C5-C6 63°; C4-C5-C6-C7 -92°; C2-N3-C12-C13 -104° | 3.58 |
| 3 | O1-C2-N3-C4 175°; C2-N3-C4-C5 -83°; N3-C4-C5-C6 -59°; C4-C5-C6-C7 98°; C2-N3-C12-C13 -101° | 3.76 |
| 4 | O1-C2-N3-C4 -178°; C2-N3-C4-C5 -87°; N3-C4-C5-C6 63°; C4-C5-C6-C7 83°; C2-N3-C12-C13 107° | 5.81 |
| 5 | O1-C2-N3-C4 -3°; C2-N3-C4-C5 -81°; N3-C4-C5-C6 180°; C4-C5-C6-C7 -82°; C2-N3-C12-C13 -99° | 7.61 |